Bond lengths and angles of COC(=O)C/C=C/CS (computed, gas phase, atoms numbered as in the SMILES, hydrogens last)

bond	length (Å)
C1-O2	1.432
O2-C3	1.342
C3=O4	1.204
C3-C5	1.510
C5-C6	1.493
C6=C7	1.332
C7-C8	1.490
C8-S9	1.821

angle	value (degrees)
C1-O2-C3	114.4
O2-C3-O4	123.6
O2-C3-C5	110.8
O4-C3-C5	125.6
C3-C5-C6	112.2
C5-C6-C7	123.6
C6-C7-C8	123.3
C7-C8-S9	111.9